Electron affinities of radicals (computed, gas phase, 298.15 K, from a machine-learned potential, ±0.02 eV):

radical                   anion                      electron affinity (eV)
[O]C(=O)CCC(O)(O)C1CCC1   O=C([O-])CCC(O)(O)C1CCC1   4.093
O=C(O)[CH]CC(O)(O)C1CCC1  O=C(O)[CH-]CC(O)(O)C1CCC1  2.468